Calculated positions (Å), relaxed molecules. Atoms in the order of the SMILES, hydrogens last

CC(=O)NCOC(=S)CN

atom	x (Å)	y (Å)	z (Å)
C1	-1.427	-1.722	-2.587
C2	-0.309	-1.673	-1.578
O3	0.032	-2.641	-0.930
N4	0.306	-0.452	-1.448
C5	1.305	-0.235	-0.471
O6	0.762	0.199	0.800
C7	0.309	1.439	0.896
S8	0.273	2.550	-0.306
C9	-0.243	1.715	2.283
N10	0.318	0.964	3.386
H11	-1.270	-2.581	-3.234
H12	-1.498	-0.818	-3.186
H13	-2.363	-1.872	-2.053
H14	-0.068	0.353	-1.918
H15	2.004	0.525	-0.807
H16	1.788	-1.177	-0.243
H17	-1.314	1.508	2.225
H18	-0.143	2.782	2.467
H19	1.303	1.165	3.487
H20	0.238	-0.029	3.215

Bonds of each atom but hydrogen, with their lengths:
C1: C2 1.507, H11 1.087, H12 1.087, H13 1.088
C2: C1 1.507, O3 1.214, N4 1.373
O3: C2 1.214
N4: C2 1.373, C5 1.414, H14 1.004
C5: N4 1.414, O6 1.449, H15 1.086, H16 1.083
O6: C5 1.449, C7 1.324
C7: O6 1.324, S8 1.637, C9 1.518
S8: C7 1.637
C9: C7 1.518, N10 1.448, H17 1.092, H18 1.087
N10: C9 1.448, H19 1.010, H20 1.011

Angles: C1–C2–O3 123°, C1–C2–N4 115°, O3–C2–N4 122°, C2–N4–C5 121°, N4–C5–O6 113°, C5–O6–C7 118°, O6–C7–S8 126°, O6–C7–C9 111°, S8–C7–C9 123°, C7–C9–N10 117°

C#CCC(=O)C(=O)Cc1ccc(C)cc1

atom	x (Å)	y (Å)	z (Å)
C1	-1.139	-0.551	2.349
C2	-2.130	-0.227	1.744
C3	-3.261	0.173	0.910
C4	-2.737	0.496	-0.476
O5	-2.998	-0.149	-1.462
C6	-1.857	1.750	-0.586
O7	-2.099	2.696	0.126
C8	-0.738	1.693	-1.594
C9	0.321	0.761	-1.052
C10	1.221	1.214	-0.088
C11	2.156	0.349	0.465
C12	2.215	-0.990	0.076
C13	3.252	-1.913	0.650
C14	1.306	-1.438	-0.880
C15	0.367	-0.576	-1.437
H16	-0.275	-0.836	2.896
H17	-3.994	-0.625	0.826
H18	-3.728	1.066	1.326
H19	-0.353	2.702	-1.725
H20	-1.127	1.315	-2.537
H21	1.181	2.246	0.235
H22	2.849	0.719	1.210
H23	4.169	-1.877	0.061
H24	3.506	-1.635	1.671
H25	2.902	-2.944	0.652
H26	1.327	-2.475	-1.189
H27	-0.339	-0.946	-2.169

Bonds of each atom but hydrogen, with their lengths:
C1: C2 1.205, H16 1.062
C2: C1 1.205, C3 1.461
C3: C2 1.461, C4 1.517, H17 1.087, H18 1.090
C4: C3 1.517, O5 1.207, C6 1.536
O5: C4 1.207
C6: C4 1.536, O7 1.208, C8 1.507
O7: C6 1.208
C8: C6 1.507, C9 1.511, H19 1.088, H20 1.088
C9: C8 1.511, C10 1.394, C15 1.392
C10: C9 1.394, C11 1.389, H21 1.082
C11: C10 1.389, C12 1.396, H22 1.083
C12: C11 1.396, C13 1.502, C14 1.393
C13: C12 1.502, H23 1.090, H24 1.088, H25 1.089
C14: C12 1.393, C15 1.391, H26 1.082
C15: C9 1.392, C14 1.391, H27 1.082

Angles: C1–C2–C3 175°, C2–C3–C4 108°, C3–C4–O5 124°, C3–C4–C6 116°, O5–C4–C6 120°, C4–C6–O7 119°, C4–C6–C8 116°, O7–C6–C8 125°, C6–C8–C9 108°, C8–C9–C10 120°, C8–C9–C15 121°, C10–C9–C15 119°, C9–C10–C11 120°, C10–C11–C12 121°, C11–C12–C13 121°, C11–C12–C14 118°, C13–C12–C14 121°, C12–C14–C15 121°, C9–C15–C14 120°

C=C[C@H](CC)N/C=C/OC(C)=O

atom	x (Å)	y (Å)	z (Å)
C1	-1.007	-1.537	-1.403
C2	0.041	-0.774	-1.701
C3	0.167	0.685	-1.358
C4	0.274	1.547	-2.614
C5	-0.960	1.469	-3.500
N6	1.326	0.962	-0.520
C7	1.400	0.451	0.770
C8	0.391	-0.076	1.464
O9	0.643	-0.424	2.790
C10	-0.378	-0.981	3.475
C11	0.058	-1.334	4.865
O12	-1.474	-1.167	3.015
H13	-1.042	-2.582	-1.676
H14	-1.861	-1.135	-0.871
H15	0.890	-1.203	-2.226
H16	-0.720	0.995	-0.798
H17	0.449	2.576	-2.296
H18	1.158	1.232	-3.178
H19	-1.848	1.779	-2.950
H20	-1.129	0.456	-3.859
H21	-0.856	2.122	-4.365
H22	2.199	0.906	-1.021
H23	2.364	0.561	1.247
H24	-0.610	-0.261	1.121
H25	0.807	-2.123	4.815
H26	-0.797	-1.674	5.435
H27	0.517	-0.472	5.341

Bonds of each atom but hydrogen, with their lengths:
C1: C2 1.330, H13 1.081, H14 1.083
C2: C1 1.330, C3 1.504, H15 1.086
C3: C2 1.504, C4 1.527, N6 1.457, H16 1.094
C4: C3 1.527, C5 1.521, H17 1.091, H18 1.095
C5: C4 1.521, H19 1.090, H20 1.088, H21 1.089
N6: C3 1.457, C7 1.389, H22 1.008
C7: N6 1.389, C8 1.333, H23 1.081
C8: C7 1.333, O9 1.394, H24 1.074
O9: C8 1.394, C10 1.350
C10: O9 1.350, C11 1.499, O12 1.203
C11: C10 1.499, H25 1.089, H26 1.082, H27 1.086
O12: C10 1.203

Angles: C1–C2–C3 125°, C2–C3–C4 111°, C2–C3–N6 112°, C4–C3–N6 108°, C3–C4–C5 113°, C3–N6–C7 120°, N6–C7–C8 126°, C7–C8–O9 117°, C8–O9–C10 117°, O9–C10–C11 110°, O9–C10–O12 124°, C11–C10–O12 126°

N#C/C=C/C=C/C=C/Cl

atom	x (Å)	y (Å)	z (Å)
N1	-1.528	-4.327	-2.103
C2	-0.860	-3.514	-1.619
C3	-0.019	-2.528	-1.026
C4	-0.487	-1.324	-0.646
C5	0.345	-0.312	-0.045
C6	-0.126	0.893	0.334
C7	0.699	1.915	0.933
C8	0.200	3.101	1.300
Cl9	1.163	4.329	2.014
H10	1.022	-2.790	-0.895
H11	-1.535	-1.094	-0.793
H12	1.394	-0.546	0.101
H13	-1.177	1.120	0.186
H14	1.750	1.706	1.085
H15	-0.838	3.370	1.175

Bonds of each atom but hydrogen, with their lengths:
N1: C2 1.158
C2: N1 1.158, C3 1.425
C3: C2 1.425, C4 1.346, H10 1.081
C4: C3 1.346, C5 1.441, H11 1.083
C5: C4 1.441, C6 1.348, H12 1.085
C6: C5 1.348, C7 1.444, H13 1.085
C7: C6 1.444, C8 1.338, H14 1.082
C8: C7 1.338, Cl9 1.716, H15 1.080
Cl9: C8 1.716

Angles: N1–C2–C3 179°, C2–C3–C4 122°, C3–C4–C5 123°, C4–C5–C6 123°, C5–C6–C7 123°, C6–C7–C8 122°, C7–C8–Cl9 123°